Calculated conformers of C[C@@]1(C(=O)N[C@@]2(Br)CCNC2)CC[C@H]2CC[C@H](S(C)(=O)=O)N[C@]21O (gas phase, atoms numbered as in the SMILES, hydrogens last, from a machine-learned potential, ±0.1 kcal/mol)

| conformer | shape | ΔE (kcal/mol) |
| --- | --- | --- |
| 1 | C1-C2-C3-O4 83°; C2-C3-N5-C6 166°; C3-N5-C6-Br7 -74°; C16-C17-S18-C19 -179°; N22-C23-O24-H50 -61°; C13 on C14 axial; S18 on C17 axial; O24 on C23 axial; C2 on C23 equatorial; hydrogen bond N5-H···O24 1.82 Å; hydrogen bond O24-H···O21 1.83 Å | 0.00 |
| 2 | C1-C2-C3-O4 -20°; C2-C3-N5-C6 168°; C3-N5-C6-Br7 -68°; C16-C17-S18-C19 -174°; N22-C23-O24-H50 -66°; hydrogen bond N5-H···O24 2.06 Å; hydrogen bond O24-H···O21 1.85 Å | 0.34 |
| 3 | C1-C2-C3-O4 106°; C2-C3-N5-C6 -163°; C3-N5-C6-Br7 64°; C16-C17-S18-C19 167°; N22-C23-O24-H50 66°; hydrogen bond N5-H···N22 2.01 Å | 4.61 |
| 4 | C1-C2-C3-O4 4°; C2-C3-N5-C6 175°; C3-N5-C6-Br7 -66°; C16-C17-S18-C19 61°; N22-C23-O24-H50 -58°; hydrogen bond N5-H···O24 1.83 Å; hydrogen bond O24-H···O21 1.88 Å | 5.05 |
| 5 | C1-C2-C3-O4 98°; C2-C3-N5-C6 -173°; C3-N5-C6-Br7 179°; C16-C17-S18-C19 -178°; N22-C23-O24-H50 -64°; hydrogen bond N5-H···N22 2.16 Å; hydrogen bond O24-H···O20 1.88 Å | 5.10 |